## Reaction thermochemistry, computed (isolated molecules, 298.15 K, ±0.6 to 1.2 kcal/mol)

| reaction | heat of reaction (kcal/mol) | ΔG (kcal/mol) |
| --- | --- | --- |
| OCCC1CCCC1O + ClCl = OCCC1CCC(Cl)C1O + Cl | -30.7 | -30.4 |
| OCCC1CCCC1O = OCCC1=CCCC1 + O | 7.9 | -3.9 |
| OCCC1CCCC1O = OCCC1C=CCC1 + O | 11.3 | 0.1 |
| OCCC1CCCC1O = O=CCC1CCCC1O + [H][H] | 16.2 | 7.8 |
| CSc1cc2ccc(C(=O)O)cc2o1 + O[N+](=O)[O-] = CSc1oc2cc(C(=O)O)ccc2c1[N+](=O)[O-] + O | -28.6 | -27.0 |
| CSc1cc2ccc(C(=O)O)cc2o1 = CSc1cc2ccccc2o1 + O=C=O | -3.6 | -14.7 |
| CSc1cc2ccc(C(=O)O)cc2o1 + O[N+](=O)[O-] = CSc1cc2cc([N+](=O)[O-])c(C(=O)O)cc2o1 + O | -22.5 | -21.0 |
| CSc1cc2ccc(C(=O)O)cc2o1 + ClCl = CSc1oc2cc(C(=O)O)ccc2c1Cl + Cl | -26.1 | -26.1 |
| N#CN1CCC(c2ccccc2)CC1=O + O[N+](=O)[O-] = N#CN1CCC(c2ccccc2[N+](=O)[O-])CC1=O + O | -26.9 | -25.1 |
| N#CN1CCC(c2ccccc2)CC1=O + ClCl = N#CN1CCC(c2ccccc2)C(Cl)C1=O + Cl | -25.6 | -24.5 |
| N#CN1CCC(c2ccccc2)CC1=O + ClCl = N#CN1CCC(c2ccc(Cl)cc2)CC1=O + Cl | -29.1 | -28.1 |
| N#CN1CCC(c2ccccc2)CC1=O + ClCl = N#CN1CCC(c2cccc(Cl)c2)CC1=O + Cl | -29.1 | -28.5 |
| CC(=O)C1CCN(Br)C1 + CO = COC(C)(O)C1CCN(Br)C1 | -9.3 | 4.8 |
| CC(=O)C1CCN(Br)C1 + CN = CN=C(C)C1CCN(Br)C1 + O | -0.6 | 0.9 |
| CC(=O)C1CCN(Br)C1 + C#N = CC(O)(C#N)C1CCN(Br)C1 | -11.0 | 1.0 |
| CC(=O)C1CCN(Br)C1 + ClCl = CC(=O)C1CC(Cl)N(Br)C1 + Cl | -32.4 | -31.7 |
| CC(C)C1NC(=O)C1CC#N + ClCl = CC(C)C1NC(=O)C1(Cl)CC#N + Cl | -26.8 | -25.8 |
| CC(C)C1NC(=O)C1CC#N + C = CC1NC(=O)C1CC#N + CCC | 5.4 | 3.2 |
| CC(C)C1NC(=O)C1CC#N + ClCl = CC(C)C1NC(=O)C1C(Cl)C#N + Cl | -23.3 | -22.4 |
| CC(C)C1NC(=O)C1CC#N + O = CC(C)C1NC(=O)C1CC(N)=O | -20.5 | -8.6 |
| O=C(CCc1ccccc1)Oc1ccccc1 + O = O=C(O)CCc1ccccc1 + Oc1ccccc1 | -1.3 | -3.2 |
| O=C(CCc1ccccc1)Oc1ccccc1 + O[N+](=O)[O-] = O=C(CCc1ccccc1)Oc1ccccc1[N+](=O)[O-] + O | -26.3 | -24.3 |
| O=C(CCc1ccccc1)Oc1ccccc1 + ClCl = O=C(CCc1ccccc1Cl)Oc1ccccc1 + Cl | -29.9 | -28.9 |
| O=C(CCc1ccccc1)Oc1ccccc1 + ClCl = O=C(CCc1ccccc1)Oc1ccc(Cl)cc1 + Cl | -29.1 | -28.4 |
| OC1C=CC(c2ccc(F)cc2)C=C1 + O[N+](=O)[O-] = O=[N+]([O-])c1cc(C2C=CC(O)C=C2)ccc1F + O | -23.4 | -21.8 |
| OC1C=CC(c2ccc(F)cc2)C=C1 + Cl = OC1C=CC(c2ccc(F)cc2)C(Cl)C1 | -14.3 | -2.8 |
| OC1C=CC(c2ccc(F)cc2)C=C1 + Cl = OC1C=CC(c2ccc(F)cc2)CC1Cl | -15.5 | -4.4 |
| OC1C=CC(c2ccc(F)cc2)C=C1 + Br = OC1C=CC(c2ccc(F)cc2)C(Br)C1 | -16.1 | -4.6 |
| N#Cc1ncc(NC(=O)C23CCCCC2NCCC3)[nH]1 + O[N+](=O)[O-] = N#Cc1nc([N+](=O)[O-])c(NC(=O)C23CCCCC2NCCC3)[nH]1 + O | -34.3 | -32.3 |
| N#Cc1ncc(NC(=O)C23CCCCC2NCCC3)[nH]1 + C = CC12CCCCC1NCCC2 + N#Cc1ncc(NC=O)[nH]1 | 13.6 | 10.2 |
| N#Cc1ncc(NC(=O)C23CCCCC2NCCC3)[nH]1 + ClCl = N#Cc1nc(Cl)c(NC(=O)C23CCCCC2NCCC3)[nH]1 + Cl | -28.3 | -27.6 |
| N#Cc1ncc(NC(=O)C23CCCCC2NCCC3)[nH]1 + C = C#N + Cc1ncc(NC(=O)C23CCCCC2NCCC3)[nH]1 | 8.5 | 7.0 |